**Enthalpies of isomers of C7H6BF3O2 (calculated, gas phase, 298.15 K, from a machine-learned potential, ±2 kJ/mol)**

{"isomer": "OB(O)c1cccc(C(F)(F)F)c1", "relative_enthalpy_kj_per_mol": 0.0}
{"isomer": "OB(O)c1ccc(C(F)(F)F)cc1", "relative_enthalpy_kj_per_mol": 1.4}
{"isomer": "OB(OC(F)(F)F)c1ccccc1", "relative_enthalpy_kj_per_mol": 17.3}